Electron affinities of radicals, calculated (isolated molecules, 298.15 K, machine-learned potential, ±0.4 kcal/mol)

radical,anion,electron affinity (kcal/mol)
CC([O])CCCN,CC([O-])CCCN,52.8
CC([O])CCCl,CC([O-])CCCl,52.7